Bond dissociation enthalpies (calculated, gas phase, 298.15 K, ±2 kJ/mol)

CP(C)(=O)c1cccc(Oc2ccccc2)c1:

bond  radicals formed                         bond dissociation enthalpy (kJ/mol)
C-P   [CH3] + C[P](=O)c1cccc(Oc2ccccc2)c1     357.5
C-P   C[P](C)=O + [c]1cccc(Oc2ccccc2)c1       407.3
C-O   CP(C)(=O)c1c[c]ccc1 + [O]c1ccccc1       339.9
C-O   CP(C)(=O)c1cccc([O])c1 + [c]1ccccc1     341.9
C-H   [CH2]P(C)(=O)c1cccc(Oc2ccccc2)c1 + [H]  431.2
C-H   CP(C)(=O)c1[c]ccc(Oc2ccccc2)c1 + [H]    471.6
C-H   CP(C)(=O)c1c[c]cc(Oc2ccccc2)c1 + [H]    471.5
C-H   CP(C)(=O)c1cc[c]c(Oc2ccccc2)c1 + [H]    476.6
C-H   CP(C)(=O)c1cccc(Oc2[c]cccc2)c1 + [H]    475.1
C-H   CP(C)(=O)c1cccc(Oc2c[c]ccc2)c1 + [H]    471.5
C-H   CP(C)(=O)c1cccc(Oc2cc[c]cc2)c1 + [H]    474.8
C-H   CP(C)(=O)c1[c]c(Oc2ccccc2)ccc1 + [H]    468.7

COC(=O)c1cc([N+](=O)[O-])[nH]n1:

bond  radicals formed                            bond dissociation enthalpy (kJ/mol)
C-O   [CH3] + [O]C(=O)c1cc([N+](=O)[O-])[nH]n1   375.4
C-O   C[O] + O=[C]c1cc([N+](=O)[O-])[nH]n1       422.4
C-C   CO[C]=O + O=[N+]([O-])c1c[c]n[nH]1         462.5
C-H   [CH2]OC(=O)c1cc([N+](=O)[O-])[nH]n1 + [H]  416.7
C-H   COC(=O)c1[c]c([N+](=O)[O-])[nH]n1 + [H]    519.2
N-H   COC(=O)C1=N[N]C([N+](=O)[O-])=C1 + [H]     478.4
C-N   COC(=O)c1c[c][nH]n1 + O=[N+][O-]           315.4

C=CCCCCCOC(C)=O:

bond  radicals formed             bond dissociation enthalpy (kJ/mol)
C-C   [CH]=C + [CH2]CCCCOC(C)=O   419.2
C-C   [CH2]C=C + [CH2]CCCOC(C)=O  311.3
C-C   [CH2]CC=C + [CH2]CCOC(C)=O  373.7
C-C   [CH2]CCC=C + [CH2]COC(C)=O  377.0
C-C   [CH2]CCCC=C + [CH2]OC(C)=O  373.6
C-O   [CH2]CCCCC=C + CC([O])=O    373.0
C-O   C=CCCCCC[O] + C[C]=O        417.2
C-C   C=CCCCCCO[C]=O + [CH3]      393.2
C-H   [CH]=CCCCCCOC(C)=O + [H]    465.7
C-H   C=[C]CCCCCOC(C)=O + [H]     450.4
C-H   C=C[CH]CCCCOC(C)=O + [H]    356.4
C-H   C=CC[CH]CCCOC(C)=O + [H]    415.9
C-H   C=CCC[CH]CCOC(C)=O + [H]    414.1
C-H   C=CCCC[CH]COC(C)=O + [H]    414.6
C-H   C=CCCCC[CH]OC(C)=O + [H]    410.0
C-H   [CH2]C(=O)OCCCCCC=C + [H]   412.8

N#Cc1cccc(C(=O)O)n1:

bond  radicals formed              bond dissociation enthalpy (kJ/mol)
C-C   [C]#N + O=C(O)c1ccc[c]n1     526.5
C-C   N#Cc1ccc[c]n1 + O=[C]O       425.2
C-O   N#Cc1cccc([C]=O)n1 + [OH]    471.4
C-H   N#Cc1[c]ccc(C(=O)O)n1 + [H]  483.6
C-H   N#Cc1c[c]cc(C(=O)O)n1 + [H]  475.3
C-H   N#Cc1cc[c]c(C(=O)O)n1 + [H]  487.7
O-H   N#Cc1cccc(C([O])=O)n1 + [H]  473.3

CC(C=O)C(F)F:

bond  radicals formed         bond dissociation enthalpy (kJ/mol)
C-C   [CH3] + O=C[CH]C(F)F    352.3
C-C   C[CH]C(F)F + [CH]=O     340.6
C-C   C[CH]C=O + F[CH]F       346.1
C-F   CC([CH]F)C=O + [F]      501.9
C-H   [CH2]C(C=O)C(F)F + [H]  429.4
C-H   C[C](C=O)C(F)F + [H]    374.3
C-H   CC([C]=O)C(F)F + [H]    373.9
C-H   CC(C=O)[C](F)F + [H]    423.6

O=C(O)CSCCO:

bond  radicals formed         bond dissociation enthalpy (kJ/mol)
C-O   O=[C]CSCCO + [OH]       456.8
C-C   O=[C]O + [CH2]SCCO      353.3
C-S   [CH2]C(=O)O + OCC[S]    289.5
C-S   O=C(O)C[S] + [CH2]CO    324.5
C-C   [CH2]SCC(=O)O + [CH2]O  343.6
C-O   [CH2]CSCC(=O)O + [OH]   396.6
O-H   [O]C(=O)CSCCO + [H]     439.6
C-H   O=C(O)[CH]SCCO + [H]    357.7
C-H   O=C(O)CS[CH]CO + [H]    395.7
C-H   O=C(O)CSC[CH]O + [H]    380.9
O-H   [O]CCSCC(=O)O + [H]     447.9

BrC1CCCC1:

bond  radicals formed     bond dissociation enthalpy (kJ/mol)
C-Br  [Br] + [CH]1CCCC1   290.4
C-H   Br[C]1CCCC1 + [H]   402.6
C-H   BrC1[CH]CCC1 + [H]  392.0
C-H   BrC1C[CH]CC1 + [H]  405.3

O=S(=O)(Nc1c[nH]nn1)c1ccnnn1:

bond  radicals formed                       bond dissociation enthalpy (kJ/mol)
N-S   O=[S](=O)c1ccnnn1 + [NH]c1c[nH]nn1    269.2
C-N   [NH]S(=O)(=O)c1ccnnn1 + [c]1c[nH]nn1  472.6
C-S   O=[S](=O)Nc1c[nH]nn1 + [c]1ccnnn1     313.1
N-H   O=S(=O)([N]c1c[nH]nn1)c1ccnnn1 + [H]  384.5
C-H   O=S(=O)(Nc1[c][nH]nn1)c1ccnnn1 + [H]  517.6
N-H   O=S(=O)(NC1=C[N]N=N1)c1ccnnn1 + [H]   420.6
C-H   O=S(=O)(Nc1c[nH]nn1)c1[c]cnnn1 + [H]  476.4
C-H   O=S(=O)(Nc1c[nH]nn1)c1c[c]nnn1 + [H]  452.8